Conformers (calculated, gas phase, atoms numbered as in the SMILES, hydrogens last, ±0.4 kJ/mol)

NC(=O)CNC(=O)[C@@H](N)CO

conformer	shape	ΔE (kJ/mol)
1	H12-N1-C2-O3 -9°; N1-C2-C4-N5 -164°; C2-C4-N5-C6 61°; C4-N5-C6-O7 17°; N5-C6-C8-N9 -9°; hydrogen bond N5-H···N9 2.15 Å; hydrogen bond N9-H···O11 2.28 Å; hydrogen bond O11-H···O3 1.94 Å	0.00
2	H12-N1-C2-O3 3°; N1-C2-C4-N5 66°; C2-C4-N5-C6 -83°; C4-N5-C6-O7 3°; N5-C6-C8-N9 -4°; hydrogen bond N1-H···O7 2.04 Å; hydrogen bond N5-H···N9 2.12 Å; hydrogen bond O11-H···O7 1.96 Å	5.03
3	H12-N1-C2-O3 -1°; N1-C2-C4-N5 178°; C2-C4-N5-C6 173°; C4-N5-C6-O7 1°; N5-C6-C8-N9 29°	6.87
4	H12-N1-C2-O3 -2°; N1-C2-C4-N5 -64°; C2-C4-N5-C6 83°; C4-N5-C6-O7 -4°; N5-C6-C8-N9 18°; hydrogen bond N1-H···O7 2.02 Å	8.34
5	H12-N1-C2-O3 168°; N1-C2-C4-N5 167°; C2-C4-N5-C6 -67°; C4-N5-C6-O7 -20°; N5-C6-C8-N9 177°; hydrogen bond O11-H···O3 1.94 Å	12.85

NC(=O)CNC(=O)[C@@H](N)Cl

conformer	shape	ΔE (kJ/mol)
1	H11-N1-C2-O3 6°; N1-C2-C4-N5 69°; C2-C4-N5-C6 -81°; C4-N5-C6-O7 -4°; N5-C6-C8-N9 153°; hydrogen bond N1-H···O7 2.08 Å	0.00
2	H11-N1-C2-O3 -178°; N1-C2-C4-N5 -65°; C2-C4-N5-C6 86°; C4-N5-C6-O7 -7°; N5-C6-C8-N9 153°; hydrogen bond N1-H···O7 2.05 Å	0.83
3	H11-N1-C2-O3 -4°; N1-C2-C4-N5 -67°; C2-C4-N5-C6 83°; C4-N5-C6-O7 -3°; N5-C6-C8-N9 20°; hydrogen bond N1-H···O7 2.04 Å	4.72
4	H11-N1-C2-O3 179°; N1-C2-C4-N5 -177°; C2-C4-N5-C6 -177°; C4-N5-C6-O7 -2°; N5-C6-C8-N9 12°	9.87
5	H11-N1-C2-O3 -177°; N1-C2-C4-N5 -66°; C2-C4-N5-C6 81°; C4-N5-C6-O7 2°; N5-C6-C8-N9 -24°; hydrogen bond N1-H···O7 2.05 Å	13.45